Calculated conformers (gas phase, atoms numbered as in the SMILES, hydrogens last, ±0.1 kcal/mol):

**CP(C)c1csnc1NC(=O)N[C@@H]1CCN[C@@H]2CCCC[C@@H]2C1**

| conformer | shape | ΔE (kcal/mol) |
| --- | --- | --- |
| 1 | C1-P2-C4-C5 90°; N7-C8-N9-C10 -4°; C8-N9-C10-O11 -177°; N9-C10-N12-C13 -174°; C10-N12-C13-C14 -152°; N16 on C17 axial; C23 on C22 equatorial; hydrogen bond N12-H···N7 1.95 Å | 0.00 |
| 2 | C1-P2-C4-C5 48°; N7-C8-N9-C10 -1°; C8-N9-C10-O11 -177°; N9-C10-N12-C13 -176°; C10-N12-C13-C14 -156°; hydrogen bond N12-H···N7 1.96 Å | 3.16 |
| 3 | C1-P2-C4-C5 -5°; N7-C8-N9-C10 0°; C8-N9-C10-O11 172°; N9-C10-N12-C13 174°; C10-N12-C13-C14 -83°; hydrogen bond N12-H···N7 1.97 Å | 5.10 |

**CP(C)c1csnc1NC(=O)N[C@@H]1CCN[C@H]2CCCC[C@@H]2C1**

| conformer | shape | ΔE (kcal/mol) |
| --- | --- | --- |
| 1 | C1-P2-C4-C5 4°; N7-C8-N9-C10 4°; C8-N9-C10-O11 -178°; N9-C10-N12-C13 -179°; C10-N12-C13-C14 -160°; hydrogen bond N12-H···N7 1.96 Å | 0.00 |
| 2 | C1-P2-C4-C5 100°; N7-C8-N9-C10 -3°; C8-N9-C10-O11 178°; N9-C10-N12-C13 -178°; C10-N12-C13-C14 -160°; hydrogen bond N12-H···N7 1.96 Å | 0.08 |
| 3 | C1-P2-C4-C5 -79°; N7-C8-N9-C10 -3°; C8-N9-C10-O11 -174°; N9-C10-N12-C13 -175°; C10-N12-C13-C14 -157°; hydrogen bond N12-H···N7 1.95 Å | 0.91 |
| 4 | C1-P2-C4-C5 30°; N7-C8-N9-C10 127°; C8-N9-C10-O11 -177°; N9-C10-N12-C13 175°; C10-N12-C13-C14 -70°; N16 on C17 equatorial; C23 on C22 equatorial | 1.51 |
| 5 | C1-P2-C4-C5 53°; N7-C8-N9-C10 1°; C8-N9-C10-O11 179°; N9-C10-N12-C13 180°; C10-N12-C13-C14 -77°; hydrogen bond N12-H···N7 1.95 Å | 3.63 |

**Cc1cc(C(=O)O)cc(N(C)C)c1**

| conformer | shape | ΔE (kcal/mol) |
| --- | --- | --- |
| 1 | C3-C4-C5-O6 179°; C4-C5-O7-H18 -180°; C8-C9-N10-C11 16° | 0.00 |
| 2 | C3-C4-C5-O6 0°; C4-C5-O7-H18 -180°; C8-C9-N10-C11 162° | 0.23 |
| 3 | C3-C4-C5-O6 -180°; C4-C5-O7-H18 -180°; C8-C9-N10-C11 137° | 0.46 |
| 4 | C3-C4-C5-O6 0°; C4-C5-O7-H18 180°; C8-C9-N10-C11 135° | 0.67 |
| 5 | C3-C4-C5-O6 -158°; C4-C5-O7-H18 7°; C8-C9-N10-C11 -165° | 5.15 |